# Conformers of OCc1nnc(/C=N/O)o1, calculated (isolated molecules, atoms numbered as in the SMILES, hydrogens last, from a machine-learned potential, ±0.1 kcal/mol)

conformer,shape,ΔE (kcal/mol)
1,H11-O1-C2-C3 -4°; O1-C2-C3-N4 2°; N5-C6-C7-N8 179°; C7-N8-O9-H15 180°; hydrogen bond O1-H···N4 2.19 Å,0.00
2,H11-O1-C2-C3 66°; O1-C2-C3-N4 123°; N5-C6-C7-N8 -179°; C7-N8-O9-H15 -180°,0.71
3,H11-O1-C2-C3 173°; O1-C2-C3-N4 119°; N5-C6-C7-N8 178°; C7-N8-O9-H15 180°,1.87
4,H11-O1-C2-C3 -66°; O1-C2-C3-N4 105°; N5-C6-C7-N8 -5°; C7-N8-O9-H15 180°,3.01
5,H11-O1-C2-C3 69°; O1-C2-C3-N4 123°; N5-C6-C7-N8 4°; C7-N8-O9-H15 -180°,3.66

15
OCc1nnc(/C=N/O)o1 conformer 1, 0.00 kcal/mol
O -2.5574 0.9329 -2.4364
C -1.2206 1.0734 -2.0310
C -0.9506 0.2679 -0.8115
N -1.7889 -0.4938 -0.2006
N -1.0921 -1.0464 0.8785
C 0.1024 -0.5595 0.8072
C 1.1880 -0.8457 1.7195
N 2.3273 -0.3026 1.5250
O 3.2248 -0.7033 2.5005
O 0.2734 0.2859 -0.2416
H -2.9770 0.2847 -1.8610
H -1.0034 2.1222 -1.8190
H -0.5429 0.7487 -2.8245
H 0.9864 -1.5214 2.5421
H 4.0304 -0.2430 2.2528

15
OCc1nnc(/C=N/O)o1 conformer 2, 0.71 kcal/mol
O 0.6765 0.2392 3.0451
C -0.6228 -0.0603 2.5813
C -0.6153 -0.5862 1.1899
N -1.0823 -1.6998 0.7412
N -0.8290 -1.6977 -0.6335
C -0.2249 -0.5819 -0.8796
C 0.2474 -0.1489 -2.1766
N 0.8449 0.9743 -2.2863
O 1.2150 1.1940 -3.6037
O -0.0547 0.1855 0.2224
H 1.0259 0.9666 2.5256
H -1.2776 0.8130 2.6330
H -1.0275 -0.8361 3.2234
H 0.0737 -0.8104 -3.0171
H 1.6505 2.0489 -3.5651

15
OCc1nnc(/C=N/O)o1 conformer 3, 1.87 kcal/mol
O -2.2765 0.3250 1.9756
C -2.4680 -0.2296 0.6876
C -1.1532 -0.6988 0.1902
N -0.8133 -1.9030 -0.1217
N 0.5108 -1.8276 -0.5571
C 0.8403 -0.5802 -0.4620
C 2.1331 -0.0244 -0.8000
N 2.3209 1.2347 -0.7017
O 3.6183 1.5575 -1.0687
O -0.1598 0.2025 -0.0009
H -3.1001 0.7284 2.2542
H -3.1284 -1.0965 0.7032
H -2.8659 0.5130 -0.0084
H 2.9022 -0.7122 -1.1311
H 3.6396 2.5113 -0.9592

15
OCc1nnc(/C=N/O)o1 conformer 4, 3.01 kcal/mol
O 2.5589 -1.1268 1.8456
C 1.3186 -1.7740 1.6350
C 0.5591 -1.1661 0.5107
N 0.3984 -1.6409 -0.6785
N -0.3337 -0.6890 -1.3891
C -0.5451 0.2788 -0.5590
C -1.2476 1.5380 -0.7335
N -1.6929 1.8488 -1.8888
O -2.3286 3.0781 -1.8414
O -0.0135 0.0515 0.6700
H 3.1124 -1.2873 1.0778
H 0.7582 -1.6667 2.5603
H 1.4386 -2.8341 1.4131
H -1.3698 2.1854 0.1280
H -2.6129 3.2045 -2.7502